Bond lengths and angles of C=C[C@H](C[C@@H](C=C)C(=O)O)C(C)=O (calculated, gas phase, atoms numbered as in the SMILES, hydrogens last)

bond: length (Å)
C1=C2: 1.332
C2-C3: 1.503
C3-C4: 1.528
C4-C5: 1.541
C5-C6: 1.500
C6=C7: 1.331
C5-C8: 1.509
C8=O9: 1.205
C8-O10: 1.349
C3-C11: 1.530
C11-C12: 1.501
C11=O13: 1.212

angle: value (degrees)
C1-C2-C3: 124.3
C2-C3-C4: 110.8
C2-C3-C11: 107.2
C4-C3-C11: 111.2
C3-C4-C5: 113.7
C4-C5-C6: 110.7
C4-C5-C8: 108.9
C6-C5-C8: 112.5
C5-C6-C7: 123.2
C5-C8-O9: 125.0
C5-C8-O10: 112.7
O9-C8-O10: 122.3
C3-C11-C12: 116.3
C3-C11-O13: 120.7